Tautomers (computed, gas phase, 298.15 K, ±0.018 eV)

tautomer A: tautomer B; ΔH (A to B) (eV); ΔG (A to B) (eV)
C=C(O)OC(=C)C1CC1: C=C(OC(C)=O)C1CC1; -1.087; -1.109
CNc1ccc(=N)[nH]n1: CNc1ccc(N)nn1; -0.339; -0.336
CN=c1ccc(N)n[nH]1: CNc1ccc(N)nn1; -0.321; -0.323
CN=c1ccc(=N)[nH][nH]1: CNc1ccc(N)nn1; -1.001; -1.005
C=C1NC=C(C#N)N1: Cc1nc(C#N)c[nH]1; -1.212; -1.223
Cc1ncc(C#N)[nH]1: Cc1nc(C#N)c[nH]1; -0.028; -0.022
NC1COC(=[N+]([O-])O)C1: NC1COC([N+](=O)[O-])C1; -0.639; -0.619
NC1C=C([NH+]([O-])O)OC1: NC1COC([N+](=O)[O-])C1; -1.583; -1.541
CCCN=C(O)CCN: CCCNC(=O)CCN; -0.664; -0.658
CCCNC(O)=CCN: CCCNC(=O)CCN; -0.932; -0.941
CN(CS)C(O)=CO: CN(CS)C(=O)CO; -1.049; -1.058
CN(CS)C(O)C=O: CN(CS)C(=O)CO; -0.788; -0.800
CCCN=C(O)CF: CCCNC(=O)CF; -0.693; -0.698
CCCNC(O)=CF: CCCNC(=O)CF; -1.210; -1.222
COCC(O)=CC(O)S: COCC(=O)CC(O)S; -0.348; -0.348
COC=C(O)CC(O)S: COCC(=O)CC(O)S; -0.270; -0.280
N=c1cc[nH]cc1Cl: Nc1ccncc1Cl; -0.722; -0.717
N#CCOC(O)=CCN: N#CCOC(=O)CCN; -0.938; -0.973
C#CCNC(O)=NCO: C#CCNC(=O)NCO; -0.676; -0.688
C#CCN=C(O)NCO: C#CCNC(=O)NCO; -0.618; -0.649
[O-][N+](O)=CC=NCCO: O=[N+]([O-])CC=NCCO; -0.271; -0.280
O=[N+]([O-])C=CNCCO: O=[N+]([O-])CC=NCCO; 0.239; 0.214
[O-][N+](O)=C=CNCCO: O=[N+]([O-])CC=NCCO; -1.695; -1.690